## Conformers (calculated, isolated molecules, atoms numbered as in the SMILES, hydrogens last, ±0.004 eV)

### C=C(C)[C@@H]1CC[C@@H](c2ccncc2)CC1

conformer: shape | ΔE (eV)
- 1: C1-C2-C4-C5 -118°; C6-C7-C8-C9 62°; C2 on C4 equatorial; C8 on C7 equatorial | 0.000
- 2: C1-C2-C4-C5 19°; C6-C7-C8-C9 -118°; C2 on C4 equatorial; C8 on C7 equatorial | 0.008
- 3: C1-C2-C4-C5 -9°; C6-C7-C8-C9 179°; C2 on C4 axial; C8 on C7 axial | 0.165
- 4: C1-C2-C4-C5 -107°; C6-C7-C8-C9 83° | 0.303

### CS(=O)(=O)C1CCN(C#N)CC1

- 1: C1-S2-C5-C6 -175° | 0.000
- 2: C1-S2-C5-C6 63° | 0.001
- 3: C1-S2-C5-C6 -165° | 0.040
- 4: C1-S2-C5-C6 59° | 0.173
- 5: C1-S2-C5-C6 -178° | 0.229

### C=CO[C@H](N)/C=C/Cc1ccccc1

- 1: C1-C2-O3-C4 -2°; C2-O3-C4-N5 -74°; O3-C4-N5-H19 -63°; O3-C4-C6-C7 0°; C6-C7-C8-C9 -119° | 0.000
- 2: C1-C2-O3-C4 -3°; C2-O3-C4-N5 -74°; O3-C4-N5-H19 59°; O3-C4-C6-C7 143°; C6-C7-C8-C9 -119° | 0.000
- 3: C1-C2-O3-C4 -4°; C2-O3-C4-N5 -158°; O3-C4-N5-H19 -61°; O3-C4-C6-C7 142°; C6-C7-C8-C9 119° | 0.005
- 4: C1-C2-O3-C4 -2°; C2-O3-C4-N5 -74°; O3-C4-N5-H19 57°; O3-C4-C6-C7 -117°; C6-C7-C8-C9 119° | 0.030
- 5: C1-C2-O3-C4 -170°; C2-O3-C4-N5 -167°; O3-C4-N5-H19 54°; O3-C4-C6-C7 -115°; C6-C7-C8-C9 -1° | 0.047

### C=CO[C@H](N)/C=C\Cc1ccccc1

- 1: C1-C2-O3-C4 -1°; C2-O3-C4-N5 -75°; O3-C4-N5-H19 -66°; O3-C4-C6-C7 -138°; C6-C7-C8-C9 -108° | 0.000
- 2: C1-C2-O3-C4 -2°; C2-O3-C4-N5 -162°; O3-C4-N5-H19 -68°; O3-C4-C6-C7 -152°; C6-C7-C8-C9 124° | 0.021
- 3: C1-C2-O3-C4 158°; C2-O3-C4-N5 -73°; O3-C4-N5-H19 -64°; O3-C4-C6-C7 -156°; C6-C7-C8-C9 -118° | 0.054
- 4: C1-C2-O3-C4 -171°; C2-O3-C4-N5 -165°; O3-C4-N5-H19 53°; O3-C4-C6-C7 -128°; C6-C7-C8-C9 76° | 0.069
- 5: C1-C2-O3-C4 170°; C2-O3-C4-N5 -172°; O3-C4-N5-H19 54°; O3-C4-C6-C7 -123°; C6-C7-C8-C9 108° | 0.077

### OCO[SiH2]C(F)(F)F

- 1: H9-O1-C2-O3 71°; O1-C2-O3-Si4 51°; C2-O3-Si4-C5 57°; O3-Si4-C5-F6 177° | 0.000
- 2: H9-O1-C2-O3 69°; O1-C2-O3-Si4 75°; C2-O3-Si4-C5 80°; O3-Si4-C5-F6 63° | 0.006
- 3: H9-O1-C2-O3 75°; O1-C2-O3-Si4 -95°; C2-O3-Si4-C5 67°; O3-Si4-C5-F6 -174° | 0.008
- 4: H9-O1-C2-O3 65°; O1-C2-O3-Si4 -156°; C2-O3-Si4-C5 -71°; O3-Si4-C5-F6 56° | 0.062
- 5: H9-O1-C2-O3 63°; O1-C2-O3-Si4 171°; C2-O3-Si4-C5 -177°; O3-Si4-C5-F6 -60° | 0.122

### COc1ccc(CN(C)C(=O)CCC(C)=O)cc1

- 1: C1-O2-C3-C4 1°; C5-C6-C7-N8 -43°; C6-C7-N8-C9 -71°; C7-N8-C10-O11 -172°; N8-C10-C12-C13 -171° | 0.000
- 2: C1-O2-C3-C4 -178°; C5-C6-C7-N8 -132°; C6-C7-N8-C9 65°; C7-N8-C10-O11 -10°; N8-C10-C12-C13 -167° | 0.012
- 3: C1-O2-C3-C4 180°; C5-C6-C7-N8 66°; C6-C7-N8-C9 74°; C7-N8-C10-O11 2°; N8-C10-C12-C13 171° | 0.045
- 4: C1-O2-C3-C4 -179°; C5-C6-C7-N8 35°; C6-C7-N8-C9 72°; C7-N8-C10-O11 176°; N8-C10-C12-C13 -179° | 0.067
- 5: C1-O2-C3-C4 179°; C5-C6-C7-N8 103°; C6-C7-N8-C9 -71°; C7-N8-C10-O11 5°; N8-C10-C12-C13 -178° | 0.102